Reaction enthalpies from bond strengths, computed (gas phase, 298.15 K, bond dissociation enthalpies in kJ/mol, machine-learned potential, ±2 kJ/mol)

CC(C)C(N)C(=O)OC[N+](=O)[O-] + hydrogen, [H][H] → O=COC[N+](=O)[O-] + CC(C)CN
Broken: C-C in CC(C)C(N)C(=O)OC[N+](=O)[O-] 381.7, H-H in hydrogen, [H][H] 435.4
Formed: C-H in O=COC[N+](=O)[O-] 425.4, C-H in CC(C)CN 386.3
ΔH = 817.1 - 811.7 = 5.4 kJ/mol

CC(C)COC(=O)C(N)Br + hydrogen fluoride, F → NC(Br)C(=O)OCF + propane, CCC
Broken: C-C in CC(C)COC(=O)C(N)Br 376.3, F-H in hydrogen fluoride, F 570.3
Formed: C-F in NC(Br)C(=O)OCF 480.2, C-H in propane, CCC 411.8
ΔH = 946.6 - 892.0 = 54.6 kJ/mol

CC(C)COC(=O)C(N)C#N + hydrogen peroxide, OO → CC(C)COO + N#CC(N)C(=O)O
Broken: O-C in CC(C)COC(=O)C(N)C#N 426.2, O-O in hydrogen peroxide, OO 209.5
Formed: O-O in CC(C)COO 183.4, C-O in N#CC(N)C(=O)O 458.3
ΔH = 635.7 - 641.7 = -6.0 kJ/mol

CC(C)COC(=O)C(N)C(C)(C)C + hydrogen sulfide, S → CC(C)(C)C(N)C(=O)OCS + propane, CCC
Broken: C-C in CC(C)COC(=O)C(N)C(C)(C)C 371.0, S-H in hydrogen sulfide, S 380.5
Formed: C-S in CC(C)(C)C(N)C(=O)OCS 311.7, C-H in propane, CCC 411.8
ΔH = 751.5 - 723.5 = 28.0 kJ/mol